## Reaction enthalpies from bond strengths (computed, gas phase, 298.15 K, bond dissociation enthalpies in kcal/mol, from a machine-learned potential, ±0.5 kcal/mol)

OCCc1cccc(Cl)c1 + OO (hydrogen peroxide) -> OCCc1ccc(O)c(Cl)c1 + O (water): ΔH -68.2 kcal/mol
  broken: C-H in OCCc1cccc(Cl)c1 114.8, O-O in OO (hydrogen peroxide) 50.1
  formed: C-O in OCCc1ccc(O)c(Cl)c1 114.5, H-O in O (water) 118.6